# Bond dissociation enthalpies (computed, gas phase, 298.15 K, ±2 kJ/mol)

## CC(=O)NC=CP

bond,radicals formed,bond dissociation enthalpy (kJ/mol)
C-C,[CH3] + O=[C]NC=CP,375
C-N,C[C]=O + [NH]C=CP,340
C-N,CC([NH])=O + [CH]=CP,463
C-P,[CH]=CNC(C)=O + [PH2],356
C-H,[CH2]C(=O)NC=CP + [H],410
N-H,CC(=O)[N]C=CP + [H],391
C-H,CC(=O)N[C]=CP + [H],467
C-H,CC(=O)NC=[C]P + [H],444
P-H,CC(=O)NC=C[PH] + [H],314

## O=S(=O)(NCCl)c1cccc(Br)c1

bond,radicals formed,bond dissociation enthalpy (kJ/mol)
N-S,O=[S](=O)c1cccc(Br)c1 + [NH]CCl,311
C-N,[NH]S(=O)(=O)c1cccc(Br)c1 + [CH2]Cl,372
C-Cl,[CH2]NS(=O)(=O)c1cccc(Br)c1 + [Cl],336
C-S,O=[S](=O)NCCl + Brc1c[c]ccc1,355
C-Br,O=S(=O)(NCCl)c1c[c]ccc1 + [Br],342
N-H,O=S(=O)([N]CCl)c1cccc(Br)c1 + [H],441
C-H,O=S(=O)(N[CH]Cl)c1cccc(Br)c1 + [H],402
C-H,O=S(=O)(NCCl)c1[c]ccc(Br)c1 + [H],481
C-H,O=S(=O)(NCCl)c1c[c]cc(Br)c1 + [H],474
C-H,O=S(=O)(NCCl)c1cc[c]c(Br)c1 + [H],479
C-H,O=S(=O)(NCCl)c1[c]c(Br)ccc1 + [H],483

## CC(=O)NCC(=O)Nc1cccc(C2CC2)c1

bond,radicals formed,bond dissociation enthalpy (kJ/mol)
C-C,[CH3] + O=[C]NCC(=O)Nc1cccc(C2CC2)c1,381
C-N,C[C]=O + [NH]CC(=O)Nc1cccc(C2CC2)c1,407
C-N,CC([NH])=O + [CH2]C(=O)Nc1cccc(C2CC2)c1,395
C-C,[CH2]NC(C)=O + O=[C]Nc1cccc(C2CC2)c1,348
C-N,CC(=O)NC[C]=O + [NH]c1cccc(C2CC2)c1,366
C-N,CC(=O)NCC([NH])=O + [c]1cccc(C2CC2)c1,472
C-C,CC(=O)NCC(=O)Nc1c[c]ccc1 + [CH]1CC1,470
C-H,[CH2]C(=O)NCC(=O)Nc1cccc(C2CC2)c1 + [H],412
N-H,CC(=O)[N]CC(=O)Nc1cccc(C2CC2)c1 + [H],452
C-H,CC(=O)N[CH]C(=O)Nc1cccc(C2CC2)c1 + [H],357
N-H,CC(=O)NCC(=O)[N]c1cccc(C2CC2)c1 + [H],409
C-H,CC(=O)NCC(=O)Nc1[c]ccc(C2CC2)c1 + [H],476
C-H,CC(=O)NCC(=O)Nc1c[c]cc(C2CC2)c1 + [H],470
C-H,CC(=O)NCC(=O)Nc1cc[c]c(C2CC2)c1 + [H],472
C-H,CC(=O)NCC(=O)Nc1cccc([C]2CC2)c1 + [H],410
C-H,CC(=O)NCC(=O)Nc1cccc(C2[CH]C2)c1 + [H],452
C-H,CC(=O)NCC(=O)Nc1[c]c(C2CC2)ccc1 + [H],474